Calculated conformers (isolated molecules, atoms numbered as in the SMILES, hydrogens last, ±0.004 eV):

COC[C@@H](C)COC(C)=O:

{"conformer": "1", "shape": "C1-O2-C3-C4 -180°; O2-C3-C4-C5 -60°; C3-C4-C6-O7 60°; C4-C6-O7-C8 83°; C6-O7-C8-C9 -180°", "energy_above_the_lowest_ev": 0.000}
{"conformer": "2", "shape": "C1-O2-C3-C4 172°; O2-C3-C4-C5 165°; C3-C4-C6-O7 64°; C4-C6-O7-C8 -92°; C6-O7-C8-C9 172°", "energy_above_the_lowest_ev": 0.005}
{"conformer": "3", "shape": "C1-O2-C3-C4 179°; O2-C3-C4-C5 175°; C3-C4-C6-O7 -64°; C4-C6-O7-C8 -178°; C6-O7-C8-C9 -180°", "energy_above_the_lowest_ev": 0.010}
{"conformer": "4", "shape": "C1-O2-C3-C4 -172°; O2-C3-C4-C5 -52°; C3-C4-C6-O7 -66°; C4-C6-O7-C8 93°; C6-O7-C8-C9 -172°", "energy_above_the_lowest_ev": 0.014}
{"conformer": "5", "shape": "C1-O2-C3-C4 179°; O2-C3-C4-C5 -64°; C3-C4-C6-O7 173°; C4-C6-O7-C8 -82°; C6-O7-C8-C9 180°", "energy_above_the_lowest_ev": 0.014}

COC[C@@H](C)CSC:

{"conformer": "1", "shape": "C1-O2-C3-C4 -179°; O2-C3-C4-C5 177°; C3-C4-C6-S7 -61°; C4-C6-S7-C8 96°", "energy_above_the_lowest_ev": 0.000}
{"conformer": "2", "shape": "C1-O2-C3-C4 -177°; O2-C3-C4-C5 -62°; C3-C4-C6-S7 64°; C4-C6-S7-C8 72°", "energy_above_the_lowest_ev": 0.001}
{"conformer": "3", "shape": "C1-O2-C3-C4 180°; O2-C3-C4-C5 174°; C3-C4-C6-S7 169°; C4-C6-S7-C8 -75°", "energy_above_the_lowest_ev": 0.002}
{"conformer": "4", "shape": "C1-O2-C3-C4 -179°; O2-C3-C4-C5 -62°; C3-C4-C6-S7 66°; C4-C6-S7-C8 -177°", "energy_above_the_lowest_ev": 0.022}
{"conformer": "5", "shape": "C1-O2-C3-C4 179°; O2-C3-C4-C5 -63°; C3-C4-C6-S7 171°; C4-C6-S7-C8 -71°", "energy_above_the_lowest_ev": 0.024}

CSC[C@@H](C)CBr:

{"conformer": "1", "shape": "C1-S2-C3-C4 -71°; S2-C3-C4-C5 175°; C3-C4-C6-Br7 -63°", "energy_above_the_lowest_ev": 0.000}
{"conformer": "2", "shape": "C1-S2-C3-C4 -103°; S2-C3-C4-C5 -62°; C3-C4-C6-Br7 65°", "energy_above_the_lowest_ev": 0.017}
{"conformer": "3", "shape": "C1-S2-C3-C4 -161°; S2-C3-C4-C5 -60°; C3-C4-C6-Br7 61°", "energy_above_the_lowest_ev": 0.034}
{"conformer": "4", "shape": "C1-S2-C3-C4 72°; S2-C3-C4-C5 65°; C3-C4-C6-Br7 -63°", "energy_above_the_lowest_ev": 0.035}
{"conformer": "5", "shape": "C1-S2-C3-C4 -178°; S2-C3-C4-C5 68°; C3-C4-C6-Br7 -62°", "energy_above_the_lowest_ev": 0.050}

CSC[C@@H](C)CC(F)(F)F:

{"conformer": "1", "shape": "C1-S2-C3-C4 78°; S2-C3-C4-C5 68°; C3-C4-C6-C7 71°; C4-C6-C7-F8 50°", "energy_above_the_lowest_ev": 0.000}
{"conformer": "2", "shape": "C1-S2-C3-C4 69°; S2-C3-C4-C5 63°; C3-C4-C6-C7 170°; C4-C6-C7-F8 -51°", "energy_above_the_lowest_ev": 0.003}
{"conformer": "3", "shape": "C1-S2-C3-C4 -102°; S2-C3-C4-C5 -63°; C3-C4-C6-C7 76°; C4-C6-C7-F8 -62°", "energy_above_the_lowest_ev": 0.006}
{"conformer": "4", "shape": "C1-S2-C3-C4 97°; S2-C3-C4-C5 -65°; C3-C4-C6-C7 64°; C4-C6-C7-F8 170°", "energy_above_the_lowest_ev": 0.012}
{"conformer": "5", "shape": "C1-S2-C3-C4 -179°; S2-C3-C4-C5 171°; C3-C4-C6-C7 174°; C4-C6-C7-F8 -168°", "energy_above_the_lowest_ev": 0.014}